A relaxed molecule: computed positions (Å); atoms in the order of the SMILES, hydrogens last

CC#CCOC(=O)CNC(C)=O:

23
CC#CCOC(=O)CNC(C)=O
C -4.349 -2.022 0.309
C -3.442 -1.306 -0.581
C -2.690 -0.705 -1.307
C -1.783 0.012 -2.194
O -0.404 -0.254 -1.870
C 0.079 0.435 -0.830
O -0.533 1.273 -0.219
C 1.492 0.017 -0.529
N 1.996 0.818 0.552
C 3.251 0.626 1.023
C 3.662 1.503 2.179
O 3.996 -0.209 0.537
H -4.913 -2.774 -0.238
H -5.051 -1.334 0.777
H -3.788 -2.524 1.096
H -1.893 -0.328 -3.219
H -1.961 1.084 -2.141
H 1.501 -1.045 -0.280
H 2.102 0.128 -1.427
H 1.367 1.486 0.962
H 3.874 0.867 3.035
H 2.903 2.231 2.450
H 4.582 2.018 1.912